Computed bond strengths (gas phase, 298.15 K, ±2 kJ/mol)

COC(=O)C(C)(N)C#N

bond: radicals formed, bond dissociation enthalpy (kJ/mol)
C-H: [CH2]C(N)(C#N)C(=O)OC + [H], 434
N-H: COC(=O)C(C)([NH])C#N + [H], 431
C-O: C[O] + CC(N)([C]=O)C#N, 420
C-H: [CH2]OC(=O)C(C)(N)C#N + [H], 420
C-C: COC(=O)[C](C)N + [C]#N, 398
C-O: [CH3] + CC(N)(C#N)C([O])=O, 374
C-C: CO[C]=O + C[C](N)C#N, 304
C-N: COC(=O)[C](C)C#N + [NH2], 304
C-C: COC(=O)[C](N)C#N + [CH3], 272

COC(=O)CC(N)(C#N)CCl

C-C: COC(=O)C[C](N)CCl + [C]#N, 436
N-H: COC(=O)CC([NH])(C#N)CCl + [H], 431
C-O: C[O] + N#CC(N)(CCl)C[C]=O, 422
C-H: [CH2]OC(=O)CC(N)(C#N)CCl + [H], 417
C-H: COC(=O)CC(N)(C#N)[CH]Cl + [H], 410
C-H: COC(=O)[CH]C(N)(C#N)CCl + [H], 405
C-C: CO[C]=O + [CH2]C(N)(C#N)CCl, 391
C-O: [CH3] + N#CC(N)(CCl)CC([O])=O, 376
C-Cl: [CH2]C(N)(C#N)CC(=O)OC + [Cl], 350
C-N: COC(=O)C[C](C#N)CCl + [NH2], 325
C-C: COC(=O)C[C](N)C#N + [CH2]Cl, 291
C-C: [CH2]C(=O)OC + N#C[C](N)CCl, 285

COC(=O)CC(N)(C#N)c1ccc(N)cc1

C-H: COC(=O)CC(N)(C#N)c1c[c]c(N)cc1 + [H], 474
C-H: COC(=O)CC(N)(C#N)c1[c]cc(N)cc1 + [H], 473
C-N: COC(=O)CC(N)(C#N)c1cc[c]cc1 + [NH2], 439
N-H: COC(=O)CC([NH])(C#N)c1ccc(N)cc1 + [H], 437
C-O: C[O] + N#CC(N)(C[C]=O)c1ccc(N)cc1, 424
C-C: COC(=O)C[C](N)c1ccc(N)cc1 + [C]#N, 422
C-H: [CH2]OC(=O)CC(N)(C#N)c1ccc(N)cc1 + [H], 418
C-H: COC(=O)[CH]C(N)(C#N)c1ccc(N)cc1 + [H], 411
C-C: CO[C]=O + [CH2]C(N)(C#N)c1ccc(N)cc1, 399
N-H: COC(=O)CC(N)(C#N)c1ccc([NH])cc1 + [H], 384
C-O: [CH3] + N#CC(N)(CC([O])=O)c1ccc(N)cc1, 376
C-C: COC(=O)C[C](N)C#N + Nc1cc[c]cc1, 363
C-N: COC(=O)C[C](C#N)c1ccc(N)cc1 + [NH2], 284
C-C: [CH2]C(=O)OC + N#C[C](N)c1ccc(N)cc1, 260

COC(=O)CC(N)C#N

C-C: COC(=O)C[CH]N + [C]#N, 464
N-H: COC(=O)CC([NH])C#N + [H], 432
C-O: C[O] + N#CC(N)C[C]=O, 426
C-H: [CH2]OC(=O)CC(N)C#N + [H], 418
C-H: COC(=O)[CH]C(N)C#N + [H], 407
C-C: CO[C]=O + [CH2]C(N)C#N, 398
C-O: [CH3] + N#CC(N)CC([O])=O, 378
C-H: COC(=O)C[C](N)C#N + [H], 344
C-N: COC(=O)C[CH]C#N + [NH2], 329
C-C: [CH2]C(=O)OC + N#C[CH]N, 295

COC(C)(N)C#N

C-C: CO[C](C)N + [C]#N, 469
C-H: [CH2]C(N)(C#N)OC + [H], 439
N-H: COC(C)([NH])C#N + [H], 434
C-H: [CH2]OC(C)(N)C#N + [H], 409
C-O: [CH3] + CC(N)([O])C#N, 356
C-C: CO[C](N)C#N + [CH3], 325
C-N: CO[C](C)C#N + [NH2], 322
C-O: C[O] + C[C](N)C#N, 306

COC(N)(C#N)CC(=O)O

O-H: COC(N)(C#N)CC([O])=O + [H], 466
C-C: CO[C](N)CC(=O)O + [C]#N, 464
C-O: COC(N)(C#N)C[C]=O + [OH], 461
N-H: COC([NH])(C#N)CC(=O)O + [H], 435
C-H: COC(N)(C#N)[CH]C(=O)O + [H], 416
C-H: [CH2]OC(N)(C#N)CC(=O)O + [H], 412
C-C: [CH2]C(N)(C#N)OC + O=[C]O, 398
C-O: [CH3] + N#CC(N)([O])CC(=O)O, 356
C-N: CO[C](C#N)CC(=O)O + [NH2], 329
C-C: CO[C](N)C#N + [CH2]C(=O)O, 304
C-O: C[O] + N#C[C](N)CC(=O)O, 302

COC(N)(C#N)CC(C)C

C-C: CO[C](N)CC(C)C + [C]#N, 465
N-H: COC([NH])(C#N)CC(C)C + [H], 430
C-H: [CH2]C(C)CC(N)(C#N)OC + [H], 426
C-H: COC(N)(C#N)[CH]C(C)C + [H], 417
C-H: [CH2]OC(N)(C#N)CC(C)C + [H], 406
C-H: COC(N)(C#N)C[C](C)C + [H], 399
C-C: [CH2]C(N)(C#N)OC + C[CH]C, 374
C-C: C[CH]CC(N)(C#N)OC + [CH3], 364
C-O: [CH3] + CC(C)CC(N)([O])C#N, 349
C-C: CO[C](N)C#N + [CH2]C(C)C, 317
C-N: CO[C](C#N)CC(C)C + [NH2], 314
C-O: C[O] + CC(C)C[C](N)C#N, 299

COCC(C)(N)C#N

C-C: COC[C](C)N + [C]#N, 466
N-H: COCC(C)([NH])C#N + [H], 435
C-H: [CH2]C(N)(C#N)COC + [H], 434
C-H: [CH2]OCC(C)(N)C#N + [H], 406
C-H: CO[CH]C(C)(N)C#N + [H], 405
C-O: C[O] + [CH2]C(C)(N)C#N, 368
C-O: [CH3] + CC(N)(C#N)C[O], 354
C-N: COC[C](C)C#N + [NH2], 331
C-C: COC[C](N)C#N + [CH3], 313
C-C: [CH2]OC + C[C](N)C#N, 299